Car cut from copper chloride, Cu19Cl19, computed

Root-mean-square spreads of the atoms along three axes (Å): as cut 4.8 × 2.9 × 1.9, relaxed 3.4 × 2.3 × 1.8

Energy released: 24.8 eV, ±2%


Heart cut from lithium fluoride, Li16F16

Root-mean-square spreads of the atoms along three axes (Å): as cut 2.5 × 2.4 × 0.9, relaxed 2.4 × 1.9 × 1.2

Energy released: 18.8 eV, ±2%


Mushroom cut from table salt, Na20Cl20, heated, 1.5 ps at each temperature

| temperature (K) | bonds left from before heating | pieces | outcome |
| --- | --- | --- | --- |
| 300 | 92% | 1 | bends but holds |
| 700 | 86% | 1 | bends but holds |
| 1100 | 75% | 1 | rearranges |
| 1600 | 52% | 1 | loses its order |
| 2200 | 30% | 1 | loses its order |


Pyramid cut from gallium nitride, Ga11N11, heated, 1.5 ps at each temperature

| temperature (K) | bonds left from before heating | pieces | outcome |
| --- | --- | --- | --- |
| 300 | 100% | 1 | bends but holds |
| 700 | 100% | 1 | bends but holds |
| 1100 | 96% | 1 | bends but holds |
| 1600 | 93% | 1 | bends but holds |
| 2200 | 89% | 1 | bends but holds |

Relaxed (Å):
N (-3.87, -3.87, 3.95); N (-3.05, 0.52, 0.06); Ga (-2.77, -2.69, 3.26); Ga (-2.28, 0.11, 1.66); Ga (-2.00, 1.91, -0.22); N (-1.61, -1.43, 2.64); N (-1.33, 1.41, 2.73); N (-0.52, 2.91, 0.04); Ga (0.27, -1.99, 2.21); Ga (0.77, 3.05, -1.33); Ga (-0.46, 0.08, 3.63); Ga (0.05, 2.27, 1.76); N (1.06, -2.73, 0.76); N (1.08, -0.86, 3.50); N (1.80, 1.97, 2.09); Ga (2.42, -1.60, 0.75); Ga (2.52, 0.37, 2.98); Ga (2.62, 1.44, 0.50); N (3.37, -0.15, 1.18); N (3.80, 0.66, 4.37); N (2.43, 2.24, -1.14); Ga (3.70, 2.23, -2.55)


Six-legged bug cut from potassium bromide, K19Br19

Root-mean-square spreads of the atoms along three axes (Å): as cut 5.7 × 4.0 × 2.0, relaxed 3.7 × 3.3 × 2.3

Energy released: 20.0 eV, ±2%

As cut (Å):
Br (-9.59, 6.43, -6.45); K (-9.55, 6.39, -3.20); Br (-6.41, -3.21, -0.02); Br (-6.41, 3.22, -0.01); Br (-6.40, 6.40, -3.18); K (-6.39, 6.38, -0.04); K (-3.22, -3.23, 0.00); K (-3.20, -0.01, -3.22); Br (-3.20, 0.01, -0.04); K (-3.23, 3.20, 0.00); Br (0.02, -9.58, 0.02); K (0.00, -6.40, -0.01); K (-0.01, -3.26, -3.19); Br (0.01, -3.18, 0.01); Br (-0.01, 0.02, -3.21); K (0.02, 0.07, -0.02); Br (0.03, 0.01, 3.21); K (0.01, 3.27, -3.20); Br (-0.02, 3.18, -0.01); K (-0.00, 3.17, 3.20); K (0.04, 6.43, 0.03); Br (-0.01, 9.63, 0.01); K (3.21, -3.22, -0.00); K (3.20, -0.00, -3.20); Br (3.20, 0.03, -0.03); K (3.20, -0.03, 3.22); Br (3.19, 3.18, -3.20); K (3.21, 3.19, 0.04); Br (6.43, -3.19, 0.02); K (6.41, 0.02, -0.00); Br (6.41, 3.22, 0.03); Br (9.61, -3.17, -3.23); K (9.60, -3.15, 0.01); Br (9.61, -3.17, 3.17); Br (9.58, 0.02, 0.00); K (9.58, 3.22, -0.01); K (9.60, 6.41, -3.21); Br (9.61, 6.42, 0.01)

Relaxed (Å):
Br -2.65 2.71 -3.88
K -0.73 5.08 -4.17
Br -4.13 -3.38 -3.43
Br -3.93 4.46 2.20
Br -1.50 6.43 -1.46
K -2.06 6.83 1.65
K -3.84 -2.82 -0.44
K -3.27 -0.40 -3.95
Br -3.16 0.17 -0.80
K -3.28 3.50 -0.76
Br 1.62 -5.54 -2.88
K 1.61 -5.56 0.16
K -1.12 -4.21 -3.35
Br -0.75 -3.42 -0.08
Br -0.11 -1.26 -4.15
K -0.61 -0.34 1.02
Br 0.54 0.58 3.78
K -0.13 1.34 -2.29
Br -0.38 2.90 0.41
K -1.32 3.22 3.46
K 1.28 5.58 -0.14
Br 0.59 5.71 2.95
K 2.27 -2.50 -2.08
K 2.29 0.31 -5.45
Br 2.27 0.19 -0.28
K 2.95 -1.24 2.77
Br 1.80 3.16 -4.12
K 2.48 2.64 2.09
Br 3.82 -3.46 0.71
K 4.26 2.27 -2.18
Br 4.15 4.48 0.07
Br 4.45 -0.68 -3.51
K 5.49 -0.83 -0.32
Br 5.19 0.86 2.47
Br 7.28 1.59 -1.33
K 6.85 3.35 1.38
K 10.12 2.68 -1.12
Br 9.81 4.28 1.34


Table cut from silver, Ag44, heated, 1.5 ps at each temperature

temperature (K),bonds left from before heating,pieces,outcome
300,100%,1,bends but holds
700,98%,1,bends but holds
1100,84%,1,rearranges
1600,68%,1,loses its order
2200,49%,1,loses its order